Effects of one substituent (calculated, gas phase, 298.15 K, ±2 kJ/mol)

**Bond dissociation enthalpy**

substituent,molecule,product,bond dissociation enthalpy (kJ/mol)
ethynyl,C#CN1CC(C(=O)OC)CC1=O,C#CN1CC(C(=O)OC)[CH]C1=O + [H],398.0
isopropyl,COC(=O)C1CC(=O)N(C(C)C)C1,COC(=O)C1[CH]C(=O)N(C(C)C)C1 + [H],400.4
dimethylamino,COC(=O)C1CC(=O)N(N(C)C)C1,COC(=O)C1[CH]C(=O)N(N(C)C)C1 + [H],400.5
acetoxy,COC(=O)C1CC(=O)N(OC(C)=O)C1,COC(=O)C1[CH]C(=O)N(OC(C)=O)C1 + [H],401.4
bromo,COC(=O)C1CC(=O)N(Br)C1,COC(=O)C1[CH]C(=O)N(Br)C1 + [H],401.8

substituent,molecule,product,bond dissociation enthalpy (kJ/mol)
H,CC(=O)NCC1CC1,C[C]=O + [NH]CC1CC1,402.6
dimethylamino,CN(C)CC(=O)NCC1CC1,CN(C)C[C]=O + [NH]CC1CC1,411.4
hydroxymethyl,O=C(CCO)NCC1CC1,O=[C]CCO + [NH]CC1CC1,411.6
hydroxy,O=C(CO)NCC1CC1,O=[C]CO + [NH]CC1CC1,415.2
acetamido,CC(=O)NCC(=O)NCC1CC1,CC(=O)NC[C]=O + [NH]CC1CC1,419.8

**Proton affinity**

substituent,molecule,product,proton affinity (kJ/mol)
mercapto,NC(CS)CC(=O)O,[NH3+]C(CS)CC(=O)O,936.1
H,CC(N)CC(=O)O,CC([NH3+])CC(=O)O,939.1
ethynyl,C#CCC(N)CC(=O)O,C#CCC([NH3+])CC(=O)O,939.8
vinyl,C=CCC(N)CC(=O)O,C=CCC([NH3+])CC(=O)O,948.9
acetyl,CC(=O)CC(N)CC(=O)O,CC(=O)CC([NH3+])CC(=O)O,960.2